Computed bonds broken and formed (isolated molecules, 298.15 K, bond dissociation enthalpies in kJ/mol, ±2 kJ/mol)

CN(C)CC(N)CC=O + hydrogen bromide, Br -> CN(C)CC(N)CBr + formaldehyde, C=O; broken C-C in CN(C)CC(N)CC=O 357, Br-H in hydrogen bromide, Br 365; formed C-Br in CN(C)CC(N)CBr 302, C-H in formaldehyde, C=O 368; ΔH 722 - 670 = 52 kJ/mol

CN(C)CC(N)CCN + bromine, BrBr -> CN(C)CBr + NCCC(N)Br; broken C-C in CN(C)CC(N)CCN 318, Br-Br in bromine, BrBr 192; formed C-Br in CN(C)CBr 290, C-Br in NCCC(N)Br 297; ΔH 510 - 587 = -77 kJ/mol